**Bond dissociation enthalpies, calculated (gas phase, 298.15 K, machine-learned potential, ±1.8 kJ/mol)**

CC(CN)C1CO1:

bond: radicals formed, bond dissociation enthalpy (kJ/mol)
C-H: CC(CN)C1[CH]O1 + hydrogen atom ([H]), 434
C-H: CC(CN)[C]1CO1 + hydrogen atom ([H]), 429
C-H: [CH2]C(CN)C1CO1 + hydrogen atom ([H]), 426
N-H: CC(C[NH])C1CO1 + hydrogen atom ([H]), 416
C-H: C[C](CN)C1CO1 + hydrogen atom ([H]), 402
C-C: C[CH]CN + [CH]1CO1, 400
C-H: CC([CH]N)C1CO1 + hydrogen atom ([H]), 383
C-C: methyl radical ([CH3]) + NC[CH]C1CO1, 362
C-N: [CH2]C(C)C1CO1 + amino radical ([NH2]), 360
C-C: C[CH]C1CO1 + [CH2]N, 330

CC(CN)CC#N:

C-C: [CH2]C(C)CN + [C]#N, 514
C-H: [CH2]C(CN)CC#N + hydrogen atom ([H]), 428
N-H: CC(C[NH])CC#N + hydrogen atom ([H]), 418
C-H: C[C](CN)CC#N + hydrogen atom ([H]), 412
C-H: CC([CH]C#N)CN + hydrogen atom ([H]), 391
C-H: CC([CH]N)CC#N + hydrogen atom ([H]), 387
C-C: methyl radical ([CH3]) + N#CC[CH]CN, 382
C-N: [CH2]C(C)CC#N + amino radical ([NH2]), 365
C-C: C[CH]CN + [CH2]C#N, 352
C-C: C[CH]CC#N + [CH2]N, 350